**Electron affinities of radicals, calculated (isolated molecules, 298.15 K, machine-learned potential, ±0.02 eV)**

| radical | anion | electron affinity (eV) |
| --- | --- | --- |
| [CH2]C(=O)OC1COC(SC)C1 | [CH2-]C(=O)OC1COC(SC)C1 | 1.980 |